# Bonds broken and formed (computed, isolated molecules, 298.15 K, bond dissociation enthalpies in kcal/mol, ±0.6 kcal/mol)

NCCOCC=O + C (methane) -> CCCOCC=O + N (ammonia); broken C-N in NCCOCC=O 87.1, C-H in C (methane) 104.7; formed C-C in CCCOCC=O 90.6, N-H in N (ammonia) 107.2; ΔH 191.8 - 197.8 = -6.0 kcal/mol

Oc1ccnc(OC2CCNC3NCCC32)c1 + Cl (hydrogen chloride) -> Oc1cc(OC2CCNC3NCCC32)ncc1Cl + [H][H] (hydrogen); broken C-H in Oc1ccnc(OC2CCNC3NCCC32)c1 115.8, Cl-H in Cl (hydrogen chloride) 103.0; formed C-Cl in Oc1cc(OC2CCNC3NCCC32)ncc1Cl 99.5, H-H in [H][H] (hydrogen) 104.1; ΔH 218.8 - 203.6 = 15.2 kcal/mol